# Conformers, calculated (gas phase, atoms numbered as in the SMILES, hydrogens last, machine-learned potential, ±0.4 kJ/mol)

## CN(c1cn[nH]c1)[C@@]12CCCC[C@]1(Cl)CCC2

| conformer | shape | energy above the lowest (kJ/mol) |
| --- | --- | --- |
| 1 | C1-N2-C3-C4 -39°; C1-N2-C8-C9 69°; N2 on C8 axial; C17 on C8 equatorial; Cl14 on C13 equatorial; C15 on C13 axial | 0.00 |
| 2 | C1-N2-C3-C4 44°; C1-N2-C8-C9 -81°; N2 on C8 axial; C17 on C8 equatorial; Cl14 on C13 equatorial; C15 on C13 axial | 2.58 |
| 3 | C1-N2-C3-C4 150°; C1-N2-C8-C9 130°; N2 on C8 equatorial; C17 on C8 axial; Cl14 on C13 axial; C15 on C13 equatorial | 10.09 |
| 4 | C1-N2-C3-C4 61°; C1-N2-C8-C9 173°; N2 on C8 axial; C17 on C8 equatorial; Cl14 on C13 equatorial; C15 on C13 axial | 12.14 |
| 5 | C1-N2-C3-C4 -116°; C1-N2-C8-C9 170°; N2 on C8 axial; C17 on C8 equatorial; Cl14 on C13 equatorial; C15 on C13 axial | 12.79 |

## CN(c1cn[nH]c1)c1cccc(O)c1C(F)F

| conformer | shape | energy above the lowest (kJ/mol) |
| --- | --- | --- |
| 1 | C1-N2-C3-C4 54°; C1-N2-C8-C9 25°; C11-C12-O13-H27 -169°; C12-C14-C15-F16 69° | 0.00 |
| 2 | C1-N2-C3-C4 180°; C1-N2-C8-C9 -96°; C11-C12-O13-H27 -169°; C12-C14-C15-F16 -38° | 0.10 |
| 3 | C1-N2-C3-C4 7°; C1-N2-C8-C9 94°; C11-C12-O13-H27 170°; C12-C14-C15-F16 38° | 2.49 |
| 4 | C1-N2-C3-C4 -163°; C1-N2-C8-C9 37°; C11-C12-O13-H27 172°; C12-C14-C15-F16 -64° | 3.78 |

## CN(c1cn[nH]n1)[C@@]1(F)[C@@H]2CC[C@@H](Br)C[C@H]2[C@H]1B(O)O

| conformer | shape | energy above the lowest (kJ/mol) |
| --- | --- | --- |
| 1 | C1-N2-C3-C4 -14°; C1-N2-C8-F9 -71°; C16-C17-B18-O19 97°; C17-B18-O19-H36 9°; C17-B18-O20-H37 -2°; C8 on C10 equatorial; Br14 on C13 equatorial; C17 on C16 equatorial | 0.00 |
| 2 | C1-N2-C3-C4 140°; C1-N2-C8-F9 -74°; C16-C17-B18-O19 -77°; C17-B18-O19-H36 180°; C17-B18-O20-H37 5° | 4.04 |

## CN(c1cn[nH]n1)[C@@]1(F)[C@@H]2CC[C@H](Br)C[C@H]2[C@@H]1B(O)O

| conformer | shape | energy above the lowest (kJ/mol) |
| --- | --- | --- |
| 1 | C1-N2-C3-C4 8°; C1-N2-C8-F9 74°; C16-C17-B18-O19 102°; C17-B18-O19-H36 -177°; C17-B18-O20-H37 -3°; C8 on C10 equatorial; Br14 on C13 axial; C17 on C16 equatorial | 0.00 |
| 2 | C1-N2-C3-C4 -174°; C1-N2-C8-F9 128°; C16-C17-B18-O19 -8°; C17-B18-O19-H36 -3°; C17-B18-O20-H37 178°; C8 on C10 equatorial; Br14 on C13 axial; C17 on C16 equatorial | 10.59 |
| 3 | C1-N2-C3-C4 -159°; C1-N2-C8-F9 98°; C16-C17-B18-O19 -81°; C17-B18-O19-H36 -2°; C17-B18-O20-H37 -177° | 19.65 |
| 4 | C1-N2-C3-C4 -175°; C1-N2-C8-F9 128°; C16-C17-B18-O19 -173°; C17-B18-O19-H36 178°; C17-B18-O20-H37 -179°; C8 on C10 equatorial; Br14 on C13 axial; C17 on C16 equatorial | 24.32 |
| 5 | C1-N2-C3-C4 115°; C1-N2-C8-F9 -71°; C16-C17-B18-O19 130°; C17-B18-O19-H36 179°; C17-B18-O20-H37 178°; C8 on C10 equatorial; Br14 on C13 axial; C17 on C16 equatorial | 27.37 |

## CN(c1cn[nH]n1)[C@@]1(F)[C@H]2CC[C@H](Br)C[C@@H]2[C@@H]1B(O)O

| conformer | shape | energy above the lowest (kJ/mol) |
| --- | --- | --- |
| 1 | C1-N2-C3-C4 62°; C1-N2-C8-F9 64°; C16-C17-B18-O19 -109°; C17-B18-O19-H36 -2°; C17-B18-O20-H37 180°; C8 on C10 equatorial; Br14 on C13 equatorial; C17 on C16 equatorial | 0.00 |
| 2 | C1-N2-C3-C4 64°; C1-N2-C8-F9 63°; C16-C17-B18-O19 -111°; C17-B18-O19-H36 -1°; C17-B18-O20-H37 -1°; C8 on C10 equatorial; Br14 on C13 equatorial; C17 on C16 equatorial | 11.59 |
| 3 | C1-N2-C3-C4 -115°; C1-N2-C8-F9 66°; C16-C17-B18-O19 158°; C17-B18-O19-H36 177°; C17-B18-O20-H37 -177°; C8 on C10 equatorial; Br14 on C13 equatorial; C17 on C16 equatorial | 14.11 |

## CN(c1cn[nH]n1)[C@@]1(F)[C@H]2CC[C@H](Br)C[C@H]2[C@@H]1B(O)O

| conformer | shape | energy above the lowest (kJ/mol) |
| --- | --- | --- |
| 1 | C1-N2-C3-C4 -16°; C1-N2-C8-F9 -64°; C16-C17-B18-O19 95°; C17-B18-O19-H36 -175°; C17-B18-O20-H37 -7° | 0.00 |
| 2 | C1-N2-C3-C4 -153°; C1-N2-C8-F9 79°; C16-C17-B18-O19 93°; C17-B18-O19-H36 3°; C17-B18-O20-H37 -1° | 13.86 |
| 3 | C1-N2-C3-C4 123°; C1-N2-C8-F9 -64°; C16-C17-B18-O19 102°; C17-B18-O19-H36 6°; C17-B18-O20-H37 -4° | 19.71 |
| 4 | C1-N2-C3-C4 -145°; C1-N2-C8-F9 79°; C16-C17-B18-O19 4°; C17-B18-O19-H36 -180°; C17-B18-O20-H37 179° | 22.59 |
| 5 | C1-N2-C3-C4 18°; C1-N2-C8-F9 77°; C16-C17-B18-O19 -178°; C17-B18-O19-H36 178°; C17-B18-O20-H37 -179° | 35.84 |